Geometry and vibrations (calculated, gas phase, Å, at the energy minimum)

**CCOc1[nH]nc(C(=O)[C@H]2C[C@H](C(C)(C)C)[C@@](N)(C#N)S2)c1OC, C16H24N4O3S**

Harmonic vibrations (cm^-1): 16, 24, 29, 44, 54, 64, 72, 92, 116, 125, 131, 142, 152, 171, 178, 197, 220, 224, 231, 249, 252, 270, 288, 301, 308, 312, 327, 333, 337, 351, 357, 379, 395, 421, 430, 472, 477, 485, 518, 531, 543, 575, 594, 641, 679, 696, 711, 728, 750, 765, 794, 823, 828, 840, 903, 932, 940, 942, 957, 957, 961, 982, 1013, 1033, 1051, 1053, 1059, 1077, 1108, 1136, 1145, 1162, 1180, 1186, 1188, 1196, 1214, 1221, 1253, 1264, 1284, 1300, 1309, 1310, 1324, 1332, 1351, 1378, 1395, 1404, 1404, 1404, 1433, 1434, 1440, 1472, 1480, 1482, 1488, 1494, 1494, 1494, 1500, 1508, 1515, 1519, 1520, 1529, 1532, 1568, 1652, 1663, 1739, 2286, 3028, 3030, 3032, 3036, 3048, 3049, 3054, 3061, 3099, 3103, 3109, 3109, 3111, 3112, 3120, 3125, 3127, 3136, 3138, 3143, 3158, 3496, 3581, 3671
Zero-point energy: 1042.4 kJ/mol
Entropy at 298.15 K (vibrations below 60 cm^-1 counted as 60): 715.5 J/(mol K)
Rotational constants (GHz): 0.500, 0.107, 0.103

48
C16H24N4O3S
H 2.424 -2.306 -0.542
H 4.299 -1.819 -1.680
H 1.816 0.669 -0.416
H 3.932 2.194 -0.119
O -5.360 -0.599 0.966
H 5.118 -1.375 -0.169
C 0.502 -1.566 0.044
H 2.925 -0.083 -2.941
H -7.833 1.606 0.779
H -2.938 2.401 0.455
C -5.936 0.654 0.557
C 2.503 -0.159 -0.225
C -1.940 -0.876 0.082
H 4.329 0.980 -2.907
H 1.605 -1.366 -1.790
C -3.133 -0.129 -0.113
H 3.555 -2.042 1.421
H -5.890 0.729 -0.528
C 1.805 -1.426 -0.722
N -3.416 -1.794 1.284
H -7.373 0.591 2.151
C -2.686 2.117 -0.568
S 0.851 -0.983 1.744
O -3.379 0.923 -0.935
C -4.062 -0.762 0.694
C 4.767 -1.003 -1.128
C -7.352 0.672 1.066
H -1.611 1.980 -0.665
H -3.021 2.885 -1.258
C 4.568 1.318 -0.253
N 3.639 -1.107 1.800
H 5.640 -0.684 -1.701
H -7.920 -0.153 0.643
H -3.815 -2.453 1.929
C 2.596 1.001 1.999
H 5.427 1.616 -0.856
H 4.934 1.004 0.723
C 3.432 0.687 -2.360
N 2.620 2.009 2.566
N -2.129 -1.885 0.936
H 3.583 -1.196 2.807
C -0.610 -0.695 -0.521
H 2.772 1.552 -2.297
H 0.154 -2.593 0.119
C 2.537 -0.300 1.318
C 3.822 0.189 -0.963
H -5.344 1.466 0.983
O -0.407 0.113 -1.406

**CCOc1[nH]nc(C(=O)[C@H]2C[C@@H](C(C)(C)C)[C@@](N)(C#N)S2)c1OC, C16H24N4O3S**

Harmonic vibrations (cm^-1): 12, 21, 22, 39, 50, 62, 90, 110, 126, 128, 132, 148, 157, 168, 173, 187, 218, 227, 245, 252, 268, 271, 280, 291, 296, 308, 320, 325, 350, 355, 377, 399, 401, 414, 442, 461, 478, 498, 517, 528, 536, 577, 617, 630, 677, 688, 697, 710, 740, 749, 800, 815, 828, 838, 897, 916, 936, 942, 955, 958, 965, 978, 1033, 1046, 1048, 1049, 1066, 1090, 1107, 1121, 1136, 1163, 1182, 1191, 1192, 1204, 1222, 1223, 1244, 1263, 1276, 1291, 1306, 1324, 1335, 1345, 1353, 1380, 1388, 1400, 1404, 1412, 1423, 1439, 1442, 1471, 1476, 1482, 1487, 1489, 1494, 1495, 1500, 1503, 1516, 1516, 1518, 1525, 1531, 1566, 1651, 1660, 1743, 2282, 2996, 3026, 3034, 3036, 3041, 3052, 3069, 3089, 3092, 3102, 3105, 3109, 3113, 3124, 3128, 3129, 3132, 3135, 3138, 3155, 3163, 3494, 3583, 3670
Zero-point energy: 1042.6 kJ/mol
Entropy at 298.15 K (vibrations below 60 cm^-1 counted as 60): 710.9 J/(mol K)
Rotational constants (GHz): 0.544, 0.101, 0.100

48
C16H24N4O3S
C -3.272 -1.163 0.520
H 4.657 3.032 -0.474
C 4.318 1.686 1.900
H 1.851 -0.657 0.501
H 1.828 0.288 1.981
C -2.580 -3.161 -0.500
C -4.376 -0.326 0.481
N -2.564 1.004 0.579
H 2.262 2.364 0.619
N -3.896 0.939 0.517
C -6.122 -2.212 -1.182
C 4.918 1.975 -0.479
H -1.512 -3.056 -0.329
H 4.093 2.751 1.981
C 2.009 1.443 -1.240
H 5.371 1.545 2.145
H 2.073 2.657 -2.872
H -5.674 -2.496 0.913
N 2.816 -0.559 -2.736
H -6.552 -3.204 -1.311
H 1.932 3.444 -1.449
N 2.390 2.667 -1.911
C 4.041 1.172 0.483
H -2.863 -4.208 -0.466
H -6.668 -1.512 -1.811
H -0.190 1.456 1.283
H 5.959 1.874 -0.168
C 0.191 0.670 0.634
H 4.834 1.619 -1.504
H -2.847 -2.738 -1.470
C 2.471 0.317 -2.064
S 0.156 1.311 -1.079
H 3.730 1.154 2.649
O -3.320 -2.519 0.543
H 3.975 -0.894 1.188
C -0.724 -0.543 0.720
H -4.446 1.779 0.513
C 2.521 1.375 0.221
C 4.465 -0.298 0.419
H 5.540 -0.360 0.590
H -5.086 -2.247 -1.512
C -6.212 -1.805 0.269
H 4.257 -0.748 -0.550
O -0.285 -1.663 0.890
C 1.645 0.333 0.908
H -7.246 -1.741 0.595
O -5.704 -0.474 0.475
C -2.165 -0.272 0.589

**CCOc1[nH]ncc1N(C)[C@H](O)OC(=O)c1cncnc1/C=N/O, C13H16N6O5**

Harmonic vibrations (cm^-1): 10, 17, 26, 34, 39, 53, 77, 97, 107, 116, 132, 135, 159, 184, 193, 210, 212, 235, 269, 275, 290, 309, 312, 360, 368, 394, 413, 453, 458, 465, 502, 509, 520, 547, 567, 608, 628, 669, 686, 707, 722, 751, 754, 774, 813, 820, 872, 886, 912, 927, 934, 946, 955, 968, 979, 1006, 1026, 1077, 1090, 1110, 1116, 1121, 1139, 1159, 1174, 1187, 1209, 1218, 1231, 1236, 1291, 1299, 1314, 1325, 1331, 1333, 1341, 1383, 1393, 1401, 1423, 1431, 1444, 1448, 1467, 1477, 1490, 1492, 1498, 1500, 1510, 1522, 1564, 1582, 1615, 1652, 1666, 1752, 3033, 3048, 3083, 3092, 3111, 3126, 3129, 3141, 3150, 3193, 3200, 3201, 3253, 3686, 3765, 3833
Zero-point energy: 810.2 kJ/mol
Entropy at 298.15 K (vibrations below 60 cm^-1 counted as 60): 671.5 J/(mol K)
Rotational constants (GHz): 0.476, 0.113, 0.099

40
C13H16N6O5
C 1.938 0.850 4.649
C 0.847 0.093 2.837
C 0.203 -2.529 -1.389
H -4.264 -1.264 -3.962
H -4.079 -2.182 0.437
H -2.356 -2.154 0.020
C -3.223 -0.206 0.340
O 1.370 -0.124 -2.059
H 5.514 4.717 2.273
C 1.602 0.933 2.016
N 2.731 1.671 3.977
H -0.350 0.778 -1.387
C -1.475 -1.158 -2.472
H 2.074 0.828 5.723
H 3.473 2.605 0.819
C -3.309 -1.645 -0.110
H -2.470 0.333 -0.229
H -0.510 -3.347 -1.309
C -2.843 -1.377 -2.417
H -0.290 -0.595 -4.290
O -3.725 -1.753 -1.481
C 3.470 2.621 1.900
O 1.629 1.871 -0.191
C 1.327 0.965 0.556
N 0.996 0.041 4.155
O 0.674 -0.128 0.157
H 0.802 -2.668 -2.290
N 4.226 3.418 2.556
N -3.310 -1.181 -3.665
C -1.235 -0.837 -3.833
C 0.253 -0.117 -1.240
C 2.571 1.729 2.647
H 0.093 -0.547 2.400
O 5.004 4.160 1.680
H 1.799 0.733 -1.948
H -2.945 -0.169 1.393
N -0.546 -1.270 -1.407
H 0.856 -2.543 -0.520
N -2.343 -0.847 -4.553
H -4.183 0.293 0.218

**CCOc1c(B(O)O)ccc2ncccc12, C11H12BNO3**

Harmonic vibrations (cm^-1): 46, 66, 74, 93, 120, 158, 175, 220, 247, 295, 303, 312, 338, 377, 440, 471, 491, 524, 550, 563, 587, 612, 661, 678, 715, 742, 763, 790, 821, 835, 862, 878, 894, 928, 975, 1001, 1004, 1022, 1041, 1059, 1091, 1101, 1141, 1150, 1174, 1188, 1200, 1247, 1268, 1306, 1341, 1367, 1393, 1404, 1411, 1432, 1443, 1449, 1495, 1500, 1507, 1532, 1536, 1610, 1633, 1663, 3029, 3050, 3072, 3132, 3136, 3163, 3195, 3195, 3212, 3214, 3736, 3859
Zero-point energy: 582.0 kJ/mol
Entropy at 298.15 K (vibrations below 60 cm^-1 counted as 60): 492.7 J/(mol K)
Rotational constants (GHz): 0.799, 0.432, 0.290

28
C11H12BNO3
H 0.971 0.535 2.224
C 2.077 -0.507 -0.219
N -2.778 -0.525 2.187
O 1.215 0.643 -0.271
H 4.181 -0.862 -0.098
C -0.747 -0.012 3.382
H 3.748 0.570 -1.035
H 1.818 -1.107 0.657
H 1.905 -1.114 -1.111
C -2.113 -0.286 1.021
C -2.828 -0.401 -0.195
H -2.656 -0.588 4.221
O -0.899 0.263 -3.964
H -3.870 -0.681 -0.145
C -0.745 0.079 0.990
C -0.826 0.214 -1.455
O 1.074 1.065 -2.972
B -0.169 0.530 -2.845
C -0.064 0.225 2.219
H -2.751 -0.224 -2.312
C -0.129 0.304 -0.270
H -0.426 0.516 -4.760
C 3.499 -0.015 -0.151
H 3.647 0.607 0.730
H 1.446 1.219 -2.095
C -2.201 -0.148 -1.385
H -0.271 0.092 4.345
C -2.106 -0.392 3.308